Tautomeric equilibria (calculated, isolated molecules, 298.15 K, from a machine-learned potential, ±0.7 kcal/mol)

tautomer A: tautomer B, ΔH (A to B) (kcal/mol), ΔG (A to B) (kcal/mol), B at equilibrium (%)
C#CCC(=O)N(c1ccccc1)C(F)F: C#CC=C(O)N(c1ccccc1)C(F)F, 13.1, 13.2, <1